## Conformers, computed (gas phase, atoms numbered as in the SMILES, hydrogens last, ±0.4 kJ/mol)

### N[C@@H]1SCCCC[C@H]1B(O)O

conformer: shape | relative energy (kJ/mol)
1: H12-N1-C2-S3 64°; C7-C8-B9-O10 156°; C8-B9-O10-H24 1°; C8-B9-O11-H25 -178°; hydrogen bond O10-H···N1 1.86 Å | 0.00
2: H12-N1-C2-S3 -179°; C7-C8-B9-O10 -79°; C8-B9-O10-H24 -3°; C8-B9-O11-H25 -6° | 26.12
3: H12-N1-C2-S3 -59°; C7-C8-B9-O10 60°; C8-B9-O10-H24 179°; C8-B9-O11-H25 -4° | 27.60
4: H12-N1-C2-S3 67°; C7-C8-B9-O10 65°; C8-B9-O10-H24 179°; C8-B9-O11-H25 180° | 27.82
5: H12-N1-C2-S3 -176°; C7-C8-B9-O10 156°; C8-B9-O10-H24 178°; C8-B9-O11-H25 -176° | 35.83

### N[C@@H]1SCN(/C(F)=C/O/C=N/O)c2ncc(O)nc21

1: H20-N1-C2-S3 177°; C4-N5-C6-F7 -72°; C6-C8-O9-C10 -161°; C8-O9-C10-N11 5°; C10-N11-O12-H27 -178° | 0.00
2: H20-N1-C2-S3 176°; C4-N5-C6-F7 97°; C6-C8-O9-C10 179°; C8-O9-C10-N11 0°; C10-N11-O12-H27 179° | 0.51
3: H20-N1-C2-S3 180°; C4-N5-C6-F7 71°; C6-C8-O9-C10 177°; C8-O9-C10-N11 0°; C10-N11-O12-H27 -179° | 10.15
4: H20-N1-C2-S3 160°; C4-N5-C6-F7 79°; C6-C8-O9-C10 163°; C8-O9-C10-N11 -5°; C10-N11-O12-H27 178° | 11.55
5: H20-N1-C2-S3 74°; C4-N5-C6-F7 153°; C6-C8-O9-C10 -147°; C8-O9-C10-N11 5°; C10-N11-O12-H27 -177° | 18.07

### N[C@@H]1SCN(/C(F)=C\O/C=N/O)c2ncc(O)nc21

1: H20-N1-C2-S3 -65°; C4-N5-C6-F7 119°; C6-C8-O9-C10 -156°; C8-O9-C10-N11 3°; C10-N11-O12-H27 -178° | 0.00
2: H20-N1-C2-S3 176°; C4-N5-C6-F7 66°; C6-C8-O9-C10 -141°; C8-O9-C10-N11 2°; C10-N11-O12-H27 -178° | 2.12
3: H20-N1-C2-S3 -65°; C4-N5-C6-F7 114°; C6-C8-O9-C10 -45°; C8-O9-C10-N11 149°; C10-N11-O12-H27 178° | 3.66
4: H20-N1-C2-S3 64°; C4-N5-C6-F7 66°; C6-C8-O9-C10 148°; C8-O9-C10-N11 -5°; C10-N11-O12-H27 177° | 8.00
5: H20-N1-C2-S3 -64°; C4-N5-C6-F7 122°; C6-C8-O9-C10 -129°; C8-O9-C10-N11 -165°; C10-N11-O12-H27 -180° | 12.14

### N[C@@H]1SCN(/C(F)=C\O/C=N\O)c2ncc(O)nc21

1: H20-N1-C2-S3 71°; C4-N5-C6-F7 56°; C6-C8-O9-C10 72°; C8-O9-C10-N11 -165°; C10-N11-O12-H27 -177° | 0.00
2: H20-N1-C2-S3 72°; C4-N5-C6-F7 55°; C6-C8-O9-C10 64°; C8-O9-C10-N11 -158°; C10-N11-O12-H27 0° | 1.64
3: H20-N1-C2-S3 -64°; C4-N5-C6-F7 125°; C6-C8-O9-C10 -147°; C8-O9-C10-N11 -179°; C10-N11-O12-H27 -179° | 4.91
4: H20-N1-C2-S3 -63°; C4-N5-C6-F7 90°; C6-C8-O9-C10 -118°; C8-O9-C10-N11 160°; C10-N11-O12-H27 -4° | 5.36